**Isomers, calculated (gas phase, 298.15 K)**

C6H5N5O3 (±0.01 eV):

isomer                   ΔH relative to the lowest isomer listed (eV)
O/N=C/Nc1c(O)nnc2cnoc12  0.165
O/N=C\Nc1c(O)nnc2cnoc12  0.000

C7H10FNO2 (±0.02 eV):

isomer                          ΔH relative to the lowest isomer listed (eV)
CC(=O)C[C@@H]1C(=O)N[C@H]1CF    1.147
CC(=O)N1CC[C@@H](F)CC1=O        0.136
NC(=O)[C@@H]1C[C@@H](F)CCC1=O   0.056
CC(C)[C@@H]1C(=O)NC(=O)[C@H]1F  0.000

C6H8F3NO2 (±0.01 eV):

isomer                    ΔH relative to the lowest isomer listed (eV)
C/N=C(/COC(C)=O)C(F)(F)F  0.017
C/N=C(\COC(C)=O)C(F)(F)F  0.000

C11H15F2N5O2 (±0.013 eV):

isomer                              ΔH relative to the lowest isomer listed (eV)
O=C(N/C=N\C1CCCCCC1)C(F)(F)c1nnon1  0.175
O=C(N/C=N/C1CCCCCC1)C(F)(F)c1nnon1  0.000

C15H24N4O2 (±0.04 eV):

isomer                                          ΔH relative to the lowest isomer listed (eV)
C=COc1cccc(N[C@@H](CCO)NN[C@H]2CCCN2)c1         3.644
COC[C@@](C)(C[C@H](c1ccc[nH]1)C(C)(C)C)c1nnno1  3.503
O=C(Nc1c[nH]c(O)n1)N[C@@]12CCCCC[C@H]1CCCC2     0.000

C11H16N4S (±0.03 eV):

isomer                                     ΔH relative to the lowest isomer listed (eV)
c1nnnc2c1[C@@H](C[C@H]1CN1)CCSCC2          1.792
CN(C1CCCC1)[C@@H]1CSc2nnncc21              1.248
N[C@@H]1CC[C@@H]2CC[C@@H]2[C@H]1Sc1nccnn1  0.798
CC(C)Nc1nc(C#C[C@@H]2CCNC2)ns1             0.664
CC[C@@H](N)Cn1cc(Nc2cccs2)cn1              0.046
c1nnc2c(n1)[C@@H](NC1CCCCC1)CS2            0.000

C8H19N (±0.018 eV):

isomer              ΔH relative to the lowest isomer listed (eV)
CC[C@@H](C)CCN(C)C  0.501
CCCC(C)(C)N(C)C     0.499
CC(C)CC(C)(C)CN     0.000

C14H26N2O4 (±0.013 eV):

isomer                                                       ΔH relative to the lowest isomer listed (eV)
COC(=O)[C@@H]1NCO[C@@H]2[C@H](CO)CN[C@@H](C(C)(C)C)[C@H]21   0.401
COC(=O)[C@@H]1NCO[C@@H]2[C@@H](CO)CN[C@H](C(C)(C)C)[C@@H]21  0.197
COC(=O)[C@@H]1NCO[C@@H]2[C@H](CO)CN[C@@H](C(C)(C)C)[C@@H]21  0.053
COC(=O)[C@@H]1NCO[C@@H]2[C@@H](CO)CN[C@H](C(C)(C)C)[C@H]21   0.000